**Calculated geometry and vibrations (isolated molecules, Å, at the energy minimum)**

C[C@@H](C=O)c1n[nH]cc1C(F)F, C7H8F2N2O:

Harmonic vibrations (cm^-1): 48, 57, 100, 126, 146, 178, 222, 232, 287, 319, 369, 420, 520, 546, 574, 604, 655, 673, 753, 816, 866, 911, 933, 959, 1033, 1078, 1084, 1094, 1114, 1142, 1177, 1229, 1298, 1327, 1338, 1389, 1410, 1412, 1422, 1428, 1493, 1498, 1509, 1538, 1625, 1780, 2926, 3016, 3052, 3130, 3131, 3149, 3279, 3692
Zero-point energy: 94.5 kcal/mol
Entropy at 298.15 K (vibrations below 60 cm^-1 counted as 60): 441.5 J/(mol K)
Rotational constants (GHz): 1.206, 0.877, 0.598

20
C[C@@H](C=O)c1n[nH]cc1C(F)F
H 0.157 -2.188 1.862
H -2.842 -1.395 -1.484
N -1.439 -1.087 -0.052
C -0.432 0.612 -1.151
N -2.045 -0.845 -1.227
H 1.487 1.343 -1.842
H 2.594 -0.302 1.701
H -0.915 -1.022 2.622
C 1.913 -0.289 0.830
H 0.380 0.851 1.643
F -0.016 2.476 -2.481
C 0.517 1.695 -1.503
F 0.734 2.497 -0.418
C -1.481 0.165 -1.918
C -0.448 -0.204 0.005
H -1.851 0.493 -2.872
O 2.351 -0.377 -0.290
C 0.453 -0.148 1.197
C 0.100 -1.179 2.267
H 0.783 -1.097 3.111

C[C@@H](C=O)c1ncc(SC(F)F)o1, C7H7F2NO2S:

Harmonic vibrations (cm^-1): 28, 34, 44, 72, 100, 107, 154, 212, 230, 271, 299, 338, 360, 411, 458, 542, 585, 604, 650, 672, 785, 809, 878, 906, 927, 961, 984, 1044, 1105, 1111, 1126, 1136, 1146, 1172, 1233, 1288, 1307, 1331, 1375, 1382, 1421, 1429, 1499, 1508, 1567, 1618, 1785, 2934, 3035, 3056, 3119, 3137, 3151, 3281
Zero-point energy: 86.8 kcal/mol
Entropy at 298.15 K (vibrations below 60 cm^-1 counted as 60): 483.0 J/(mol K)
Rotational constants (GHz): 1.413, 0.377, 0.338

20
C[C@@H](C=O)c1ncc(SC(F)F)o1
C 0.847 -1.068 -1.229
O -0.286 -0.331 -0.958
C 2.384 0.432 -2.803
H -2.157 2.351 1.401
H 2.095 -2.273 0.101
C -1.336 1.741 0.984
H -2.506 0.100 0.371
C 1.248 -1.633 -0.065
C -1.888 -0.217 2.411
F 2.714 0.733 -4.075
C -0.480 -0.493 0.367
H -0.997 -0.106 3.024
H -2.174 -1.265 2.420
H -2.696 0.369 2.846
S 1.445 -1.119 -2.849
N 0.385 -1.258 0.951
C -1.610 0.248 0.983
H 1.803 1.240 -2.365
O -0.320 2.253 0.592
F 3.530 0.294 -2.107

C[C@@](CB(O)O)(c1ccc2nn[nH]c2c1)C(Br)Br, C10H12BBr2N3O2:

Harmonic vibrations (cm^-1): 22, 29, 40, 60, 79, 90, 146, 168, 173, 196, 212, 249, 259, 274, 317, 342, 370, 412, 429, 446, 471, 476, 484, 509, 566, 589, 607, 647, 664, 696, 701, 719, 737, 782, 814, 822, 839, 855, 873, 920, 948, 961, 978, 1009, 1036, 1045, 1048, 1060, 1123, 1149, 1154, 1170, 1190, 1214, 1243, 1258, 1282, 1304, 1316, 1346, 1380, 1387, 1413, 1420, 1438, 1475, 1482, 1499, 1527, 1542, 1630, 1674, 3042, 3046, 3093, 3116, 3138, 3140, 3211, 3225, 3228, 3676, 3827, 3845
Zero-point energy: 140.6 kcal/mol
Entropy at 298.15 K (vibrations below 60 cm^-1 counted as 60): 566.4 J/(mol K)
Rotational constants (GHz): 0.300, 0.217, 0.169

30
C[C@@](CB(O)O)(c1ccc2nn[nH]c2c1)C(Br)Br
O -2.221 -1.409 -0.578
H -1.915 1.398 0.223
C -0.289 0.391 1.240
C -1.174 -0.776 1.732
H -0.568 -1.660 1.933
B -2.359 -1.176 0.759
H -1.812 1.744 1.950
C 0.624 0.987 -1.043
H -4.243 -1.592 0.645
C 0.472 0.043 -0.038
C -1.225 1.594 1.044
H -1.607 -0.494 2.695
C 1.749 -1.621 -1.323
N 2.422 0.421 -4.124
H 0.918 -1.977 0.590
H -0.690 2.517 0.835
H 0.208 1.978 -0.957
C 1.907 -0.662 -2.327
C 1.351 0.609 -2.175
N 2.552 -0.722 -3.543
H 1.516 2.179 -3.631
H 2.172 -2.609 -1.425
H 0.101 1.103 3.247
C 1.039 -1.252 -0.199
N 1.700 1.241 -3.325
Br 1.834 2.272 1.948
C 0.674 0.776 2.386
O -3.600 -1.310 1.301
H -1.317 -1.318 -0.890
Br 1.780 -0.673 3.051

C[C@@H](CB(O)O)[C@@H](Oc1ccccc1)c1ccccc1, C16H19BO3:

Harmonic vibrations (cm^-1): 25, 33, 39, 54, 66, 82, 96, 121, 132, 176, 217, 240, 248, 277, 309, 315, 368, 372, 410, 412, 420, 465, 488, 502, 515, 548, 579, 599, 621, 626, 632, 652, 702, 712, 763, 770, 802, 822, 830, 839, 851, 864, 897, 909, 935, 976, 986, 990, 995, 1008, 1014, 1016, 1018, 1036, 1043, 1048, 1063, 1076, 1094, 1102, 1106, 1163, 1170, 1173, 1193, 1195, 1198, 1240, 1248, 1272, 1302, 1322, 1331, 1348, 1352, 1359, 1382, 1390, 1404, 1409, 1426, 1460, 1488, 1490, 1501, 1512, 1531, 1532, 1633, 1636, 1650, 1653, 2995, 3010, 3028, 3046, 3057, 3103, 3127, 3155, 3181, 3182, 3187, 3188, 3196, 3202, 3208, 3210, 3227, 3854, 3892
Zero-point energy: 202.9 kcal/mol
Entropy at 298.15 K (vibrations below 60 cm^-1 counted as 60): 583.0 J/(mol K)
Rotational constants (GHz): 0.563, 0.240, 0.196

39
C[C@@H](CB(O)O)[C@@H](Oc1ccccc1)c1ccccc1
C 2.079 2.528 -2.372
C -1.539 1.309 0.408
C 2.927 2.012 -3.340
O -3.164 -0.984 2.298
H 0.422 -2.140 1.134
H 2.737 -1.288 1.622
H -3.363 2.424 0.208
C 1.930 -1.217 2.349
H 1.813 3.576 -2.388
H 0.879 2.139 -0.641
C -2.820 1.535 -0.085
H 2.981 -1.215 -2.272
C 0.548 -0.091 0.602
H -2.854 -3.205 1.561
C -3.394 0.625 -0.965
O 1.454 -0.530 -0.408
H 2.071 -0.306 2.935
H 2.000 -2.065 3.029
C 1.887 0.364 -1.342
H -3.121 -1.211 -2.043
B -1.960 -1.625 2.224
C 1.551 1.714 -1.369
C 0.569 -1.195 1.664
H -0.655 0.031 2.973
H -0.293 -1.563 3.585
C 3.253 0.657 -3.305
H -4.388 0.798 -1.353
H 3.327 2.651 -4.113
C -1.401 -0.730 -0.857
H -3.079 -0.052 2.495
O -1.969 -2.922 1.798
H 3.911 0.239 -4.053
C -0.823 0.174 0.032
H -1.085 2.026 1.082
C -2.680 -0.505 -1.353
H 0.929 0.831 1.059
C -0.573 -1.020 2.676
C 2.738 -0.163 -2.315
H -0.843 -1.606 -1.160

C[C@@H](CB(O)O)[C@H](Oc1ccccc1)c1ccccc1, C16H19BO3:

Harmonic vibrations (cm^-1): 26, 34, 44, 55, 62, 72, 96, 122, 136, 181, 212, 232, 260, 287, 306, 312, 374, 380, 404, 410, 419, 471, 496, 508, 516, 536, 582, 599, 618, 622, 627, 652, 702, 713, 764, 769, 802, 816, 832, 837, 862, 876, 899, 904, 934, 970, 977, 990, 996, 1007, 1011, 1015, 1018, 1032, 1045, 1048, 1066, 1070, 1096, 1104, 1112, 1165, 1171, 1173, 1195, 1196, 1196, 1235, 1242, 1270, 1302, 1323, 1333, 1348, 1350, 1360, 1383, 1389, 1406, 1414, 1420, 1460, 1488, 1491, 1503, 1510, 1531, 1532, 1634, 1637, 1650, 1654, 2996, 3005, 3026, 3044, 3056, 3103, 3122, 3163, 3181, 3183, 3189, 3190, 3197, 3206, 3207, 3213, 3224, 3859, 3897
Zero-point energy: 202.9 kcal/mol
Entropy at 298.15 K (vibrations below 60 cm^-1 counted as 60): 584.2 J/(mol K)
Rotational constants (GHz): 0.384, 0.310, 0.204

39
C[C@@H](CB(O)O)[C@H](Oc1ccccc1)c1ccccc1
C -1.338 1.080 1.512
C -1.116 0.503 -3.956
H -3.847 0.303 3.656
C 1.751 0.070 1.214
C -1.312 -1.264 2.044
H -1.404 -1.610 -0.734
C -2.446 1.252 2.334
H -1.036 1.099 -4.854
H 2.744 3.135 -1.083
H -2.889 2.232 2.440
C -1.301 -1.024 -1.633
H -2.762 -2.168 -2.695
H 2.936 -0.520 2.911
H 1.607 1.095 1.565
H -0.873 -2.247 1.925
H 2.972 -0.933 -0.254
H -2.832 -1.941 3.397
H 0.562 -1.405 0.208
O 2.732 2.495 -0.369
C -2.985 0.167 3.018
C -0.426 0.056 -1.694
C 0.464 -0.353 0.503
C 2.920 0.052 0.222
H 3.098 0.148 -2.454
C -2.416 -1.093 2.873
C -0.763 -0.180 1.363
H 3.850 0.165 0.789
H -2.606 -0.823 -4.766
O 0.391 0.451 -0.674
C -1.995 -0.578 -3.909
H 0.364 1.645 -2.882
B 2.864 1.219 -0.837
C 2.020 -0.832 2.412
O 3.042 1.065 -2.187
H -0.920 1.919 0.973
H 2.153 -1.868 2.091
C -0.334 0.821 -2.858
H 1.210 -0.801 3.139
C -2.079 -1.332 -2.749

C[C@@H](CB(O)O)[C@@H]1CCCO1, C7H15BO3:

Harmonic vibrations (cm^-1): 30, 42, 68, 93, 143, 173, 210, 259, 274, 370, 376, 418, 447, 464, 534, 576, 616, 665, 684, 781, 834, 863, 885, 901, 920, 949, 968, 994, 1016, 1042, 1046, 1054, 1077, 1112, 1131, 1185, 1204, 1218, 1232, 1252, 1271, 1306, 1313, 1340, 1355, 1361, 1393, 1402, 1406, 1426, 1434, 1478, 1492, 1504, 1505, 1519, 1539, 2956, 3021, 3025, 3027, 3032, 3039, 3059, 3083, 3086, 3092, 3119, 3132, 3132, 3846, 3894
Zero-point energy: 142.5 kcal/mol
Entropy at 298.15 K (vibrations below 60 cm^-1 counted as 60): 451.2 J/(mol K)
Rotational constants (GHz): 1.802, 0.699, 0.574

26
C[C@@H](CB(O)O)[C@@H]1CCCO1
H 0.988 0.614 0.130
C -1.071 -0.796 1.385
B -0.285 0.045 2.465
H -1.972 -0.248 1.105
H 0.616 2.624 -1.646
H -0.935 -1.601 -0.607
H 1.617 -1.634 1.071
H 1.399 -2.358 -0.517
H 0.037 0.321 -3.542
H 0.513 -3.005 0.871
H 0.062 1.794 3.212
H 0.691 -1.441 3.273
C -0.263 -1.128 0.115
O -0.473 1.395 2.522
H -1.405 -1.740 1.825
H -1.681 0.641 -1.320
H -1.091 1.795 -0.107
C -0.090 1.906 -2.063
C 0.653 0.776 -2.763
H -0.766 2.437 -2.730
C 0.258 0.138 -0.542
O 0.925 -0.207 -1.762
H 1.595 1.095 -3.208
C 0.883 -2.091 0.403
O 0.593 -0.494 3.368
C -0.798 1.159 -0.938